Computed bonds broken and formed (isolated molecules, 298.15 K, bond dissociation enthalpies in kJ/mol, machine-learned potential, ±2 kJ/mol)

O=C(O)C1NCCCO1 + O -> O=C(O)O + C1CNCOC1; broken C-C in O=C(O)C1NCCCO1 354.4, O-H in O 496.4; formed C-O in O=C(O)O 465.2, C-H in C1CNCOC1 396.2; ΔH 850.8 - 861.4 = -10.6 kJ/mol